Conformers (computed, isolated molecules, atoms numbered as in the SMILES, hydrogens last, machine-learned potential, ±0.4 kJ/mol)

c1ccc(CC[C@@H]2CS[C@@H]3CCCC[C@H]3C2)cc1

conformer	shape	energy above the lowest (kJ/mol)
1	C3-C4-C5-C6 -56°; C4-C5-C6-C7 -83°; C5-C6-C7-C8 -177°; C6 on C7 axial; C11 on C10 equatorial; C14 on C15 equatorial; S9 on C10 equatorial; C16 on C15 equatorial	0.00
2	C3-C4-C5-C6 -120°; C4-C5-C6-C7 67°; C5-C6-C7-C8 -77°; C6 on C7 axial; C11 on C10 equatorial; C14 on C15 equatorial; S9 on C10 equatorial; C16 on C15 equatorial	2.20
3	C3-C4-C5-C6 -77°; C4-C5-C6-C7 -60°; C5-C6-C7-C8 -68°	16.21
4	C3-C4-C5-C6 -114°; C4-C5-C6-C7 59°; C5-C6-C7-C8 -178°	16.28
5	C3-C4-C5-C6 89°; C4-C5-C6-C7 -176°; C5-C6-C7-C8 -68°	18.91

c1ccc(CC[C@@H]2CS[C@H]3CCCC[C@@H]3C2)cc1

conformer	shape	energy above the lowest (kJ/mol)
1	C3-C4-C5-C6 104°; C4-C5-C6-C7 -61°; C5-C6-C7-C8 -65°; C6 on C7 equatorial; C11 on C10 equatorial; C14 on C15 equatorial; S9 on C10 equatorial; C16 on C15 equatorial	0.00
2	C3-C4-C5-C6 -110°; C4-C5-C6-C7 56°; C5-C6-C7-C8 -174°; C6 on C7 equatorial; C11 on C10 equatorial; C14 on C15 equatorial; S9 on C10 equatorial; C16 on C15 equatorial	0.14
3	C3-C4-C5-C6 65°; C4-C5-C6-C7 55°; C5-C6-C7-C8 -175°; C6 on C7 equatorial; C11 on C10 equatorial; C14 on C15 equatorial; S9 on C10 equatorial; C16 on C15 equatorial	0.27
4	C3-C4-C5-C6 83°; C4-C5-C6-C7 -178°; C5-C6-C7-C8 -69°; C6 on C7 equatorial; C11 on C10 equatorial; C14 on C15 equatorial; S9 on C10 equatorial; C16 on C15 equatorial	1.87
5	C3-C4-C5-C6 86°; C4-C5-C6-C7 174°; C5-C6-C7-C8 -173°; C6 on C7 equatorial; C11 on C10 equatorial; C14 on C15 equatorial; S9 on C10 equatorial; C16 on C15 equatorial	2.04

c1ccc(CC[C@@H]2CS[C@H]3CCCC[C@H]3C2)cc1

conformer	shape	energy above the lowest (kJ/mol)
1	C3-C4-C5-C6 -111°; C4-C5-C6-C7 57°; C5-C6-C7-C8 -174°; C6 on C7 equatorial; C11 on C10 equatorial; C14 on C15 axial; S9 on C10 axial; C16 on C15 equatorial	0.00
2	C3-C4-C5-C6 103°; C4-C5-C6-C7 -60°; C5-C6-C7-C8 -64°; C6 on C7 equatorial; C11 on C10 equatorial; C14 on C15 axial; S9 on C10 axial; C16 on C15 equatorial	0.53
3	C3-C4-C5-C6 -67°; C4-C5-C6-C7 -55°; C5-C6-C7-C8 -64°; C6 on C7 equatorial; C11 on C10 equatorial; C14 on C15 axial; S9 on C10 axial; C16 on C15 equatorial	0.76
4	C3-C4-C5-C6 88°; C4-C5-C6-C7 -174°; C5-C6-C7-C8 -65°; C6 on C7 equatorial; C11 on C10 equatorial; C14 on C15 axial; S9 on C10 axial; C16 on C15 equatorial	2.80
5	C3-C4-C5-C6 65°; C4-C5-C6-C7 69°; C5-C6-C7-C8 -79°; C6 on C7 equatorial; C11 on C10 equatorial; C14 on C15 axial; S9 on C10 axial; C16 on C15 equatorial	5.87

NCc1ccc2cc[nH]c2c1

conformer	shape	energy above the lowest (kJ/mol)
1	H12-N1-C2-C3 -68°; N1-C2-C3-C4 152°	0.00
2	H12-N1-C2-C3 -59°; N1-C2-C3-C4 77°	0.04

CC(=O)Nc1cnnc(CN)c1

conformer	shape	energy above the lowest (kJ/mol)
1	C1-C2-N4-C5 178°; C2-N4-C5-C6 180°; N8-C9-C10-N11 50°; C9-C10-N11-H20 63°	0.00
2	C1-C2-N4-C5 -178°; C2-N4-C5-C6 179°; N8-C9-C10-N11 1°; C9-C10-N11-H20 -56°	0.81
3	C1-C2-N4-C5 -179°; C2-N4-C5-C6 1°; N8-C9-C10-N11 -152°; C9-C10-N11-H20 -168°	3.44
4	C1-C2-N4-C5 -178°; C2-N4-C5-C6 2°; N8-C9-C10-N11 50°; C9-C10-N11-H20 61°	6.25
5	C1-C2-N4-C5 177°; C2-N4-C5-C6 1°; N8-C9-C10-N11 1°; C9-C10-N11-H20 57°	7.65

O=C(Nc1cccnc1)Nc1cncc2ncccc12

conformer	shape	energy above the lowest (kJ/mol)
1	O1-C2-N3-C4 -6°; C2-N3-C4-C5 1°; O1-C2-N10-C11 -175°; C2-N10-C11-C12 109°	0.00
2	O1-C2-N3-C4 2°; C2-N3-C4-C5 2°; O1-C2-N10-C11 -159°; C2-N10-C11-C12 -113°	0.55
3	O1-C2-N3-C4 -2°; C2-N3-C4-C5 14°; O1-C2-N10-C11 -10°; C2-N10-C11-C12 -118°	5.06
4	O1-C2-N3-C4 -5°; C2-N3-C4-C5 180°; O1-C2-N10-C11 -179°; C2-N10-C11-C12 110°	5.63
5	O1-C2-N3-C4 2°; C2-N3-C4-C5 -174°; O1-C2-N10-C11 -157°; C2-N10-C11-C12 -114°	5.79